Conformers (computed, gas phase, atoms numbered as in the SMILES, hydrogens last, from a machine-learned potential, ±0.004 eV)

CC(C)(C)[C@@H](Br)CC(=O)O

| conformer | shape | relative energy (eV) |
| --- | --- | --- |
| 1 | C1-C2-C5-Br6 57°; C2-C5-C7-C8 165°; C5-C7-C8-O9 -33°; C7-C8-O10-H23 177° | 0.000 |
| 2 | C1-C2-C5-Br6 175°; C2-C5-C7-C8 175°; C5-C7-C8-O9 134°; C7-C8-O10-H23 -180° | 0.025 |
| 3 | C1-C2-C5-Br6 63°; C2-C5-C7-C8 86°; C5-C7-C8-O9 29°; C7-C8-O10-H23 -176° | 0.032 |
| 4 | C1-C2-C5-Br6 61°; C2-C5-C7-C8 77°; C5-C7-C8-O9 -136°; C7-C8-O10-H23 177° | 0.064 |
| 5 | C1-C2-C5-Br6 -56°; C2-C5-C7-C8 -55°; C5-C7-C8-O9 102°; C7-C8-O10-H23 -180° | 0.147 |

CC(C)(C)[C@@H](Br)CCO

| conformer | shape | relative energy (eV) |
| --- | --- | --- |
| 1 | C1-C2-C5-Br6 172°; C2-C5-C7-C8 165°; C5-C7-C8-O9 -62°; C7-C8-O9-H24 170° | 0.000 |
| 2 | C1-C2-C5-Br6 55°; C2-C5-C7-C8 163°; C5-C7-C8-O9 -61°; C7-C8-O9-H24 -70° | 0.032 |
| 3 | C1-C2-C5-Br6 -64°; C2-C5-C7-C8 177°; C5-C7-C8-O9 93°; C7-C8-O9-H24 -62° | 0.046 |
| 4 | C1-C2-C5-Br6 56°; C2-C5-C7-C8 168°; C5-C7-C8-O9 -174°; C7-C8-O9-H24 -173° | 0.051 |
| 5 | C1-C2-C5-Br6 56°; C2-C5-C7-C8 166°; C5-C7-C8-O9 -175°; C7-C8-O9-H24 -72° | 0.057 |

CC(C)(C)[C@@H](Br)C[N+](=O)[O-]

| conformer | shape | relative energy (eV) |
| --- | --- | --- |
| 1 | C1-C2-C5-Br6 57°; C2-C5-C7-N8 170°; C5-C7-N8-O9 134° | 0.000 |
| 2 | C1-C2-C5-Br6 179°; C2-C5-C7-N8 77°; C5-C7-N8-O9 46° | 0.015 |
| 3 | C1-C2-C5-Br6 -58°; C2-C5-C7-N8 -57°; C5-C7-N8-O9 105° | 0.130 |

CC(C)(C)[C@@H](Br)Cc1ccc(C#N)cc1

| conformer | shape | relative energy (eV) |
| --- | --- | --- |
| 1 | C1-C2-C5-Br6 55°; C2-C5-C7-C8 166°; C5-C7-C8-C9 104° | 0.000 |
| 2 | C1-C2-C5-Br6 -65°; C2-C5-C7-C8 75°; C5-C7-C8-C9 57° | 0.091 |
| 3 | C1-C2-C5-Br6 63°; C2-C5-C7-C8 -55°; C5-C7-C8-C9 -71° | 0.097 |